Computed positions (bohr), relaxed positions (bohr), forces (hartree/bohr, ±0.00018) and work on the way back, half of force times distance (hartree), distorted molecules. Atoms in the order of the SMILES, hydrogens last

CC(=O)CNC(=O)NOc1ccccc1:

atom  x (bohr)  y (bohr)  z (bohr)  x0 (bohr)  y0 (bohr)  z0 (bohr)  Fx (hartree/bohr)  Fy (hartree/bohr)  Fz (hartree/bohr)  work (hartree)
C1    7.854     -4.147    -0.242    7.854      -4.147     -0.242     0.0004             -0.0004            0.0016             0.0000
C2    5.582     -2.469    0.045     5.582      -2.469     0.045      0.0044             -0.0032            -0.0018            0.0000
O3    4.702     -1.907    2.080     4.702      -1.907     2.080      0.0014             -0.0010            0.0003             0.0000
C4    4.410     -1.514    -2.382    4.410      -1.514     -2.382     -0.0181            0.0091             0.0286             0.0000
N5    2.140     -0.036    -1.600    2.193      -0.064     -1.822     0.0579             -0.0185            -0.2310            0.0274
C6    1.186     1.445     -3.609    1.186      1.445      -3.609     -0.0025            -0.0074            0.0402             0.0000
O7    1.910     1.569     -5.787    1.910      1.569      -5.787     0.0025             -0.0094            0.0161             0.0000
N8    -0.958    2.829     -2.859    -0.958     2.829      -2.859     -0.0004            0.0035             -0.0035            0.0000
O9    -1.069    3.277     -0.236    -1.069     3.277      -0.236     -0.0002            -0.0002            -0.0019            0.0000
C10   -3.216    2.281     0.883     -3.216     2.281      0.883      -0.0005            -0.0002            0.0003             0.0000
C11   -5.103    1.010     -0.415    -5.103     1.010      -0.415     0.0005             0.0004             0.0001             0.0000
C12   -7.171    0.105     0.941     -7.171     0.105      0.941      -0.0002            -0.0001            -0.0004            0.0000
C13   -7.347    0.460     3.533     -7.347     0.460      3.533      -0.0001            -0.0001            0.0002             0.0000
C14   -5.424    1.735     4.797     -5.424     1.735      4.797      -0.0001            0.0001             0.0008             0.0000
C15   -3.351    2.651     3.483     -3.351     2.651      3.483      0.0003             0.0002             -0.0008            0.0000
H16   9.249     -3.267    -1.473    9.249      -3.267     -1.473     0.0002             0.0000             -0.0002            0.0000
H17   8.672     -4.526    1.601     8.672      -4.526     1.601      0.0003             -0.0003            -0.0003            0.0000
H18   7.288     -5.922    -1.123    7.288      -5.922     -1.123     0.0000             0.0001             0.0000             0.0000
H19   3.980     -3.127    -3.599    3.980      -3.127     -3.599     -0.0052            0.0025             0.0009             0.0000
H20   5.803     -0.380    -3.404    5.803      -0.380     -3.404     -0.0041            0.0033             0.0012             0.0000
H21   1.747     0.176     0.016     1.747      0.176      0.016      -0.0349            0.0216             0.1495             0.0000
H22   -0.991    4.520     -3.753    -0.991     4.520      -3.753     -0.0014            0.0001             0.0003             0.0000
H23   -4.955    0.737     -2.428    -4.955     0.737      -2.428     -0.0001            0.0000             0.0001             0.0000
H24   -8.651    -0.886    -0.058    -8.651     -0.886     -0.058     0.0001             0.0000             0.0000             0.0000
H25   -8.961    -0.250    4.562     -8.961     -0.250     4.562      0.0000             0.0000             0.0000             0.0000
H26   -5.536    2.020     6.818     -5.536     2.020      6.818      0.0000             -0.0001            -0.0004            0.0000
H27   -1.839    3.645     4.428     -1.839     3.645      4.428      -0.0001            -0.0001            0.0001             0.0000

Sum of the work: 0.0274 hartree. Energy above the relaxed shape: 0.0252 hartree

O=C1[C@H]([N+](=O)[O-])CC[C@@H]1c1cccs1:

atom  x (bohr)  y (bohr)  z (bohr)  x0 (bohr)  y0 (bohr)  z0 (bohr)  Fx (hartree/bohr)  Fy (hartree/bohr)  Fz (hartree/bohr)  work (hartree)
O1    4.499     0.313     -0.651    4.716      0.272      -0.808     0.3071             -0.0552            -0.2239            0.0520
C2    2.904     0.603     0.507     2.904      0.603      0.507      -0.2846            0.0521             0.2040             0.0000
C3    2.441     -0.728    3.056     2.441      -0.728     3.056      -0.0088            -0.0046            0.0150             0.0000
N4    3.242     -3.415    2.878     3.242      -3.415     2.878      -0.0014            0.0045             0.0013             0.0000
O5    2.019     -4.777    1.470     2.019      -4.777     1.470      -0.0002            -0.0013            -0.0015            0.0000
O6    5.078     -4.063    4.109     5.078      -4.063     4.109      0.0013             -0.0011            0.0000             0.0000
C7    -0.356    -0.331    3.558     -0.356     -0.331     3.558      0.0011             -0.0007            0.0017             0.0000
C8    -0.786    2.341     2.517     -0.786     2.341      2.517      -0.0003            0.0009             -0.0016            0.0000
C9    0.670     2.365     -0.002    0.670      2.365      -0.002     -0.0128            0.0055             0.0043             0.0000
C10   -0.873    1.365     -2.165    -0.873     1.365      -2.165     0.0005             0.0008             0.0009             0.0000
C11   -0.926    -1.011    -3.181    -0.926     -1.011     -3.181     -0.0004            0.0003             -0.0002            0.0000
C12   -2.751    -1.263    -5.143    -2.751     -1.263     -5.143     0.0002             0.0001             -0.0002            0.0000
C13   -4.041    0.925     -5.580    -4.041     0.925      -5.580     0.0000             -0.0001            0.0001             0.0000
S14   -3.052    3.300     -3.617    -3.052     3.300      -3.617     0.0001             -0.0004            -0.0001            0.0000
H15   3.639     0.132     4.491     3.639      0.132      4.491      -0.0003            -0.0004            0.0000             0.0000
H16   -0.845    -0.518    5.544     -0.845     -0.518     5.544      -0.0006            0.0001             -0.0002            0.0000
H17   -1.433    -1.702    2.464     -1.433     -1.702     2.464      -0.0002            -0.0001            -0.0001            0.0000
H18   -2.777    2.772     2.264     -2.777     2.772      2.264      -0.0006            0.0000             0.0006             0.0000
H19   0.018     3.737     3.805     0.018      3.737      3.805      -0.0001            0.0000             -0.0001            0.0000
H20   1.402     4.232     -0.474    1.402      4.232      -0.474     0.0003             0.0000             0.0002             0.0000
H21   0.287     -2.530    -2.557    0.287      -2.530     -2.557     0.0000             -0.0003            0.0001             0.0000
H22   -3.074    -2.986    -6.182    -3.074     -2.986     -6.182     -0.0001            -0.0001            0.0000             0.0000
H23   -5.500    1.277     -6.953    -5.500     1.277      -6.953     -0.0001            -0.0001            -0.0002            0.0000

Sum of the work: 0.0520 hartree. Energy above the relaxed shape: 0.0442 hartree